Computed deprotonation enthalpies (isolated molecules, 298.15 K, ±0.5 kcal/mol)

CC(C)C(C)CC(N)=O:

ion formed: atom; deprotonation enthalpy (kcal/mol)
CC(C)C(C)CC([NH-])=O: N; 358.6
CC(C)C(C)[CH-]C(N)=O: C; 372.2

C1CC2NCNC2C1:

C1CC2[N-]CNC2C1: N; 384.5

C=C(C)CC(=O)O:

C=C(C)CC(=O)[O-]: O; 342.9
C=C(C)[CH-]C(=O)O: C; 355.4